Calculated reaction enthalpies from bond strengths (isolated molecules, 298.15 K, bond dissociation enthalpies in kcal/mol, machine-learned potential, ±0.5 kcal/mol)

NC(C=O)c1ccoc1 + Br -> O=CBr + NCc1ccoc1
Broken: C-C in NC(C=O)c1ccoc1 67.7, Br-H in Br 87.2
Formed: C-Br in O=CBr 67.7, C-H in NCc1ccoc1 83.5
ΔH = 154.9 - 151.2 = 3.7 kcal/mol

NC(CO)C1CC1 + Br -> OCC(Br)C1CC1 + N
Broken: C-N in NC(CO)C1CC1 87.0, Br-H in Br 87.2
Formed: C-Br in OCC(Br)C1CC1 71.0, N-H in N 107.2
ΔH = 174.2 - 178.2 = -4.0 kcal/mol

NC(F)Sc1nnon1 + F -> Fc1nnon1 + NC(F)S
Broken: C-S in NC(F)Sc1nnon1 96.7, F-H in F 136.3
Formed: C-F in Fc1nnon1 130.4, S-H in NC(F)S 89.2
ΔH = 233.0 - 219.6 = 13.4 kcal/mol